Molecules relaxed and distorted, calculated positions (Å). Atoms in the order of the SMILES, hydrogens last

OC1=C[C@H]1c1ccccc1:

Relaxed:
atom  x (Å)   y (Å)   z (Å)
O1    0.170   -0.915  -3.342
C2    0.898   -0.959  -2.222
C3    2.024   -0.742  -1.635
C4    0.850   -1.219  -0.764
C5    0.142   -0.290  0.168
C6    0.062   1.079   -0.088
C7    -0.611  1.924   0.785
C8    -1.216  1.412   1.930
C9    -1.140  0.050   2.194
C10   -0.467  -0.793  1.317
H11   -0.722  -1.201  -3.131
H12   3.045   -0.418  -1.608
H13   0.856   -2.253  -0.416
H14   0.533   1.481   -0.976
H15   -0.666  2.983   0.573
H16   -1.741  2.071   2.608
H17   -1.605  -0.356  3.081
H18   -0.410  -1.854  1.524

34.8 kcal/mol higher:
atom  x (Å)   y (Å)   z (Å)
O1    0.126   -0.947  -3.403
C2    0.888   -0.961  -2.244
C3    2.064   -0.743  -1.662
C4    0.833   -1.224  -0.811
C5    0.156   -0.278  0.191
C6    0.035   1.050   -0.072
C7    -0.599  1.980   0.751
C8    -1.209  1.471   1.924
C9    -1.175  0.107   2.210
C10   -0.398  -0.792  1.292
H11   -0.734  -1.165  -3.197
H12   2.947   -0.459  -1.654
H13   0.850   -2.272  -0.395
H14   0.591   1.461   -1.001
H15   -0.596  2.949   0.579
H16   -1.778  2.133   2.647
H17   -1.608  -0.373  3.036
H18   -0.448  -1.862  1.499

N#CC(=O)C(=O)c1ccc(Cl)cc1:

Relaxed:
atom  x (Å)   y (Å)   z (Å)
N1    -1.050  3.219   -3.677
C2    -0.725  2.268   -3.103
C3    -0.392  1.020   -2.394
O4    -0.552  -0.053  -2.914
C5    0.252   1.248   -1.020
O6    0.829   2.306   -0.888
C7    0.193   0.205   0.020
C8    0.986   0.392   1.159
C9    0.958   -0.527  2.192
C10   0.122   -1.636  2.086
Cl11  0.078   -2.783  3.372
C12   -0.678  -1.835  0.969
C13   -0.637  -0.914  -0.069
H14   1.618   1.266   1.217
H15   1.568   -0.396  3.072
H16   -1.319  -2.702  0.915
H17   -1.252  -1.075  -0.940

27.3 kcal/mol higher:
atom  x (Å)   y (Å)   z (Å)
N1    -1.050  3.219   -3.677
C2    -0.725  2.268   -3.103
C3    -0.392  1.020   -2.394
O4    -0.533  0.076   -2.851
C5    0.252   1.248   -1.020
O6    0.829   2.306   -0.888
C7    0.193   0.205   0.020
C8    0.986   0.392   1.159
C9    0.958   -0.527  2.192
C10   0.122   -1.636  2.086
Cl11  0.078   -2.783  3.372
C12   -0.678  -1.835  0.969
C13   -0.637  -0.914  -0.069
H14   1.618   1.266   1.217
H15   1.568   -0.396  3.072
H16   -1.319  -2.702  0.915
H17   -1.252  -1.075  -0.940